Vibrations, computed (gas phase, harmonic):

CN(CC=O)C(=O)CCO, C6H11NO3:

Harmonic vibrations (cm^-1): 36, 62, 84, 122, 146, 154, 187, 237, 300, 320, 397, 428, 498, 572, 580, 617, 720, 751, 804, 877, 905, 964, 1020, 1076, 1081, 1107, 1143, 1154, 1214, 1237, 1265, 1332, 1368, 1384, 1404, 1406, 1435, 1439, 1450, 1459, 1488, 1505, 1511, 1539, 1706, 1790, 2938, 3035, 3040, 3040, 3047, 3090, 3108, 3110, 3114, 3156, 3778
Zero-point energy: 4.757 eV
Entropy at 298.15 K (vibrations below 60 cm^-1 counted as 60): 436.4 J/(mol K)
Rotational constants (GHz): 2.527, 0.764, 0.705

CN(CC=O)C(=O)CCl, C5H8ClNO2:

Harmonic vibrations (cm^-1): 45, 64, 70, 111, 146, 162, 197, 317, 343, 406, 446, 561, 659, 701, 731, 809, 824, 893, 949, 1029, 1083, 1141, 1154, 1202, 1257, 1290, 1342, 1380, 1406, 1437, 1452, 1478, 1491, 1511, 1540, 1728, 1791, 2940, 3041, 3048, 3106, 3107, 3111, 3177, 3190
Zero-point energy: 3.588 eV
Entropy at 298.15 K (vibrations below 60 cm^-1 counted as 60): 422.9 J/(mol K)
Rotational constants (GHz): 2.827, 0.791, 0.719

CN(CC=O)C(=O)CN, C5H10N2O2:

Harmonic vibrations (cm^-1): 43, 66, 91, 118, 146, 158, 206, 242, 320, 349, 395, 467, 572, 600, 720, 766, 813, 878, 931, 954, 1016, 1080, 1132, 1150, 1178, 1187, 1236, 1328, 1365, 1382, 1406, 1408, 1434, 1447, 1475, 1482, 1505, 1537, 1682, 1729, 1791, 2934, 3038, 3045, 3046, 3090, 3108, 3109, 3158, 3506, 3578
Zero-point energy: 4.302 eV
Entropy at 298.15 K (vibrations below 60 cm^-1 counted as 60): 423.3 J/(mol K)
Rotational constants (GHz): 2.739, 1.074, 0.968